Conformers, calculated (gas phase, atoms numbered as in the SMILES, hydrogens last, from a machine-learned potential, ±0.4 kJ/mol)

CONc1ccnc(C(C)C)c1:

| conformer | shape | energy above the lowest (kJ/mol) |
| --- | --- | --- |
| 1 | C1-O2-N3-C4 -116°; O2-N3-C4-C5 24°; N7-C8-C9-C10 61° | 0.00 |
| 2 | C1-O2-N3-C4 -116°; O2-N3-C4-C5 -159°; N7-C8-C9-C10 61° | 0.02 |
| 3 | C1-O2-N3-C4 -116°; O2-N3-C4-C5 -160°; N7-C8-C9-C10 -119° | 3.15 |
| 4 | C1-O2-N3-C4 117°; O2-N3-C4-C5 -24°; N7-C8-C9-C10 121° | 3.97 |

O=C[C@@H]1CCCNC[C@@H]1OCc1cc(CCS)ccc1Cl:

| conformer | shape | energy above the lowest (kJ/mol) |
| --- | --- | --- |
| 1 | O1-C2-C3-C4 -8°; C8-C9-O10-C11 88°; C9-O10-C11-C12 76°; O10-C11-C12-C13 68°; C13-C14-C15-C16 -65° | 0.00 |
| 2 | O1-C2-C3-C4 129°; C8-C9-O10-C11 87°; C9-O10-C11-C12 -172°; O10-C11-C12-C13 -3°; C13-C14-C15-C16 94° | 6.40 |
| 3 | O1-C2-C3-C4 -13°; C8-C9-O10-C11 71°; C9-O10-C11-C12 -178°; O10-C11-C12-C13 -98°; C13-C14-C15-C16 -97° | 12.83 |
| 4 | O1-C2-C3-C4 -13°; C8-C9-O10-C11 67°; C9-O10-C11-C12 163°; O10-C11-C12-C13 100°; C13-C14-C15-C16 101° | 13.66 |
| 5 | O1-C2-C3-C4 -12°; C8-C9-O10-C11 162°; C9-O10-C11-C12 -72°; O10-C11-C12-C13 -29°; C13-C14-C15-C16 -100° | 13.83 |

C=CCOC(=O)NCS(C)(=O)=O:

| conformer | shape | energy above the lowest (kJ/mol) |
| --- | --- | --- |
| 1 | C1-C2-C3-O4 2°; C2-C3-O4-C5 88°; C3-O4-C5-O6 9°; O4-C5-N7-C8 171°; C5-N7-C8-S9 -89° | 0.00 |
| 2 | C1-C2-C3-O4 114°; C2-C3-O4-C5 -84°; C3-O4-C5-O6 -8°; O4-C5-N7-C8 -172°; C5-N7-C8-S9 92° | 0.46 |
| 3 | C1-C2-C3-O4 116°; C2-C3-O4-C5 80°; C3-O4-C5-O6 0°; O4-C5-N7-C8 172°; C5-N7-C8-S9 -96° | 1.26 |
| 4 | C1-C2-C3-O4 -2°; C2-C3-O4-C5 177°; C3-O4-C5-O6 0°; O4-C5-N7-C8 -173°; C5-N7-C8-S9 95° | 3.32 |

Nc1cc(NO)ccc1/C=N/[C@@H]1C[C@@H]2CO[C@]2([N+](=O)[O-])C1:

| conformer | shape | energy above the lowest (kJ/mol) |
| --- | --- | --- |
| 1 | H22-N1-C2-C3 -20°; C3-C4-N5-O6 24°; C4-N5-O6-H26 -121°; C8-C9-C10-N11 -177°; C10-N11-C12-C13 -116°; hydrogen bond N1-H···N11 1.97 Å | 0.00 |
| 2 | H22-N1-C2-C3 -19°; C3-C4-N5-O6 -24°; C4-N5-O6-H26 122°; C8-C9-C10-N11 -177°; C10-N11-C12-C13 -117°; hydrogen bond N1-H···N11 1.97 Å | 0.15 |
| 3 | H22-N1-C2-C3 -167°; C3-C4-N5-O6 156°; C4-N5-O6-H26 121°; C8-C9-C10-N11 -177°; C10-N11-C12-C13 -116°; hydrogen bond N1-H···N11 1.97 Å | 2.24 |
| 4 | H22-N1-C2-C3 -171°; C3-C4-N5-O6 -24°; C4-N5-O6-H26 122°; C8-C9-C10-N11 178°; C10-N11-C12-C13 -124°; hydrogen bond N1-H···N11 1.96 Å | 10.29 |
| 5 | H22-N1-C2-C3 19°; C3-C4-N5-O6 156°; C4-N5-O6-H26 122°; C8-C9-C10-N11 -178°; C10-N11-C12-C13 -123°; hydrogen bond N1-H···N11 1.97 Å | 12.85 |

Nc1cc(NO)ccc1/C=N/[C@@H]1C[C@H]2CO[C@@]2([N+](=O)[O-])C1:

| conformer | shape | energy above the lowest (kJ/mol) |
| --- | --- | --- |
| 1 | H22-N1-C2-C3 -15°; C3-C4-N5-O6 -24°; C4-N5-O6-H26 122°; C8-C9-C10-N11 178°; C10-N11-C12-C13 -124°; hydrogen bond N1-H···N11 1.97 Å | 0.00 |
| 2 | H22-N1-C2-C3 -169°; C3-C4-N5-O6 -157°; C4-N5-O6-H26 -122°; C8-C9-C10-N11 177°; C10-N11-C12-C13 -125°; hydrogen bond N1-H···N11 1.97 Å | 2.27 |
| 3 | H22-N1-C2-C3 -169°; C3-C4-N5-O6 156°; C4-N5-O6-H26 122°; C8-C9-C10-N11 178°; C10-N11-C12-C13 -123°; hydrogen bond N1-H···N11 1.97 Å | 2.33 |

O[C@@H](CC(F)F)c1ccco1:

| conformer | shape | energy above the lowest (kJ/mol) |
| --- | --- | --- |
| 1 | H12-O1-C2-C3 178°; O1-C2-C3-C4 -63°; C2-C3-C4-F5 -63°; O1-C2-C7-C8 -17° | 0.00 |
| 2 | H12-O1-C2-C3 -50°; O1-C2-C3-C4 72°; C2-C3-C4-F5 -60°; O1-C2-C7-C8 2° | 1.06 |
| 3 | H12-O1-C2-C3 55°; O1-C2-C3-C4 -74°; C2-C3-C4-F5 57°; O1-C2-C7-C8 -5° | 3.90 |
| 4 | H12-O1-C2-C3 -56°; O1-C2-C3-C4 71°; C2-C3-C4-F5 -176°; O1-C2-C7-C8 122° | 5.67 |
| 5 | H12-O1-C2-C3 -175°; O1-C2-C3-C4 49°; C2-C3-C4-F5 75°; O1-C2-C7-C8 -128° | 7.25 |